Enthalpies of homolysis (computed, isolated molecules, 298.15 K, ±2 kJ/mol)

CC(C)CNC(=O)C(N)C(F)(F)F

{"bond": "C-F", "radicals_formed": "CC(C)CNC(=O)C(N)[C](F)F + fluorine atom ([F])", "enthalpy_of_homolysis_kj_per_mol": 526.2}
{"bond": "N-H", "radicals_formed": "CC(C)C[N]C(=O)C(N)C(F)(F)F + hydrogen atom ([H])", "enthalpy_of_homolysis_kj_per_mol": 453.6}
{"bond": "N-H", "radicals_formed": "CC(C)CNC(=O)C([NH])C(F)(F)F + hydrogen atom ([H])", "enthalpy_of_homolysis_kj_per_mol": 428.9}
{"bond": "C-H", "radicals_formed": "[CH2]C(C)CNC(=O)C(N)C(F)(F)F + hydrogen atom ([H])", "enthalpy_of_homolysis_kj_per_mol": 426.0}
{"bond": "C-N", "radicals_formed": "CC(C)C[NH] + NC([C]=O)C(F)(F)F", "enthalpy_of_homolysis_kj_per_mol": 417.2}
{"bond": "C-N", "radicals_formed": "[CH2]C(C)C + [NH]C(=O)C(N)C(F)(F)F", "enthalpy_of_homolysis_kj_per_mol": 416.2}
{"bond": "C-H", "radicals_formed": "C[C](C)CNC(=O)C(N)C(F)(F)F + hydrogen atom ([H])", "enthalpy_of_homolysis_kj_per_mol": 409.4}
{"bond": "C-H", "radicals_formed": "CC(C)[CH]NC(=O)C(N)C(F)(F)F + hydrogen atom ([H])", "enthalpy_of_homolysis_kj_per_mol": 392.0}
{"bond": "C-C", "radicals_formed": "methyl radical ([CH3]) + C[CH]CNC(=O)C(N)C(F)(F)F", "enthalpy_of_homolysis_kj_per_mol": 374.6}
{"bond": "C-H", "radicals_formed": "CC(C)CNC(=O)[C](N)C(F)(F)F + hydrogen atom ([H])", "enthalpy_of_homolysis_kj_per_mol": 371.0}
{"bond": "C-N", "radicals_formed": "CC(C)CNC(=O)[CH]C(F)(F)F + amino radical ([NH2])", "enthalpy_of_homolysis_kj_per_mol": 361.3}
{"bond": "C-C", "radicals_formed": "CC(C)CNC(=O)[CH]N + F[C](F)F", "enthalpy_of_homolysis_kj_per_mol": 355.1}
{"bond": "C-C", "radicals_formed": "isopropyl radical (C[CH]C) + [CH2]NC(=O)C(N)C(F)(F)F", "enthalpy_of_homolysis_kj_per_mol": 343.9}
{"bond": "C-C", "radicals_formed": "CC(C)CN[C]=O + N[CH]C(F)(F)F", "enthalpy_of_homolysis_kj_per_mol": 329.1}

CC(C)CNC(=O)C(N)C(N)=O

{"bond": "N-H", "radicals_formed": "CC(C)CNC(=O)C(N)C([NH])=O + hydrogen atom ([H])", "enthalpy_of_homolysis_kj_per_mol": 477.3}
{"bond": "N-H", "radicals_formed": "CC(C)C[N]C(=O)C(N)C(N)=O + hydrogen atom ([H])", "enthalpy_of_homolysis_kj_per_mol": 464.7}
{"bond": "C-N", "radicals_formed": "CC(C)CNC(=O)C(N)[C]=O + amino radical ([NH2])", "enthalpy_of_homolysis_kj_per_mol": 446.8}
{"bond": "C-N", "radicals_formed": "CC(C)C[NH] + NC(=O)C(N)[C]=O", "enthalpy_of_homolysis_kj_per_mol": 440.5}
{"bond": "C-H", "radicals_formed": "[CH2]C(C)CNC(=O)C(N)C(N)=O + hydrogen atom ([H])", "enthalpy_of_homolysis_kj_per_mol": 425.9}
{"bond": "N-H", "radicals_formed": "CC(C)CNC(=O)C([NH])C(N)=O + hydrogen atom ([H])", "enthalpy_of_homolysis_kj_per_mol": 423.6}
{"bond": "C-N", "radicals_formed": "[CH2]C(C)C + [NH]C(=O)C(N)C(N)=O", "enthalpy_of_homolysis_kj_per_mol": 417.2}
{"bond": "C-H", "radicals_formed": "C[C](C)CNC(=O)C(N)C(N)=O + hydrogen atom ([H])", "enthalpy_of_homolysis_kj_per_mol": 409.2}
{"bond": "C-H", "radicals_formed": "CC(C)[CH]NC(=O)C(N)C(N)=O + hydrogen atom ([H])", "enthalpy_of_homolysis_kj_per_mol": 393.5}
{"bond": "C-C", "radicals_formed": "methyl radical ([CH3]) + C[CH]CNC(=O)C(N)C(N)=O", "enthalpy_of_homolysis_kj_per_mol": 373.9}
{"bond": "C-N", "radicals_formed": "CC(C)CNC(=O)[CH]C(N)=O + amino radical ([NH2])", "enthalpy_of_homolysis_kj_per_mol": 352.4}
{"bond": "C-C", "radicals_formed": "isopropyl radical (C[CH]C) + [CH2]NC(=O)C(N)C(N)=O", "enthalpy_of_homolysis_kj_per_mol": 343.4}
{"bond": "C-C", "radicals_formed": "CC(C)CNC(=O)[CH]N + N[C]=O", "enthalpy_of_homolysis_kj_per_mol": 339.0}
{"bond": "C-H", "radicals_formed": "CC(C)CNC(=O)[C](N)C(N)=O + hydrogen atom ([H])", "enthalpy_of_homolysis_kj_per_mol": 334.9}
{"bond": "C-C", "radicals_formed": "CC(C)CN[C]=O + N[CH]C(N)=O", "enthalpy_of_homolysis_kj_per_mol": 321.1}

CC(C)CNC(=O)C(N)C1CC1

{"bond": "N-H", "radicals_formed": "CC(C)C[N]C(=O)C(N)C1CC1 + hydrogen atom ([H])", "enthalpy_of_homolysis_kj_per_mol": 459.6}
{"bond": "C-H", "radicals_formed": "CC(C)CNC(=O)C(N)C1[CH]C1 + hydrogen atom ([H])", "enthalpy_of_homolysis_kj_per_mol": 456.4}
{"bond": "C-H", "radicals_formed": "CC(C)CNC(=O)C(N)[C]1CC1 + hydrogen atom ([H])", "enthalpy_of_homolysis_kj_per_mol": 449.5}
{"bond": "C-H", "radicals_formed": "[CH2]C(C)CNC(=O)C(N)C1CC1 + hydrogen atom ([H])", "enthalpy_of_homolysis_kj_per_mol": 425.5}
{"bond": "N-H", "radicals_formed": "CC(C)CNC(=O)C([NH])C1CC1 + hydrogen atom ([H])", "enthalpy_of_homolysis_kj_per_mol": 422.2}
{"bond": "C-N", "radicals_formed": "[CH2]C(C)C + [NH]C(=O)C(N)C1CC1", "enthalpy_of_homolysis_kj_per_mol": 414.8}
{"bond": "C-N", "radicals_formed": "CC(C)C[NH] + NC([C]=O)C1CC1", "enthalpy_of_homolysis_kj_per_mol": 414.4}
{"bond": "C-H", "radicals_formed": "C[C](C)CNC(=O)C(N)C1CC1 + hydrogen atom ([H])", "enthalpy_of_homolysis_kj_per_mol": 409.7}
{"bond": "C-H", "radicals_formed": "CC(C)[CH]NC(=O)C(N)C1CC1 + hydrogen atom ([H])", "enthalpy_of_homolysis_kj_per_mol": 396.4}
{"bond": "C-C", "radicals_formed": "methyl radical ([CH3]) + C[CH]CNC(=O)C(N)C1CC1", "enthalpy_of_homolysis_kj_per_mol": 372.4}
{"bond": "C-C", "radicals_formed": "CC(C)CNC(=O)[CH]N + [CH]1CC1", "enthalpy_of_homolysis_kj_per_mol": 366.0}
{"bond": "C-C", "radicals_formed": "CC(C)CN[C]=O + N[CH]C1CC1", "enthalpy_of_homolysis_kj_per_mol": 343.9}
{"bond": "C-N", "radicals_formed": "CC(C)CNC(=O)[CH]C1CC1 + amino radical ([NH2])", "enthalpy_of_homolysis_kj_per_mol": 343.5}
{"bond": "C-H", "radicals_formed": "CC(C)CNC(=O)[C](N)C1CC1 + hydrogen atom ([H])", "enthalpy_of_homolysis_kj_per_mol": 341.8}
{"bond": "C-C", "radicals_formed": "isopropyl radical (C[CH]C) + [CH2]NC(=O)C(N)C1CC1", "enthalpy_of_homolysis_kj_per_mol": 341.6}

CC(C)CNC(=O)C(N)C=O

{"bond": "N-H", "radicals_formed": "CC(C)C[N]C(=O)C(N)C=O + hydrogen atom ([H])", "enthalpy_of_homolysis_kj_per_mol": 465.6}
{"bond": "C-N", "radicals_formed": "[CH2]C(C)C + [NH]C(=O)C(N)C=O", "enthalpy_of_homolysis_kj_per_mol": 428.7}
{"bond": "C-N", "radicals_formed": "CC(C)C[NH] + NC([C]=O)C=O", "enthalpy_of_homolysis_kj_per_mol": 428.1}
{"bond": "C-H", "radicals_formed": "[CH2]C(C)CNC(=O)C(N)C=O + hydrogen atom ([H])", "enthalpy_of_homolysis_kj_per_mol": 427.1}
{"bond": "N-H", "radicals_formed": "CC(C)CNC(=O)C([NH])C=O + hydrogen atom ([H])", "enthalpy_of_homolysis_kj_per_mol": 426.7}
{"bond": "C-H", "radicals_formed": "C[C](C)CNC(=O)C(N)C=O + hydrogen atom ([H])", "enthalpy_of_homolysis_kj_per_mol": 408.4}
{"bond": "C-H", "radicals_formed": "CC(C)CNC(=O)C(N)[C]=O + hydrogen atom ([H])", "enthalpy_of_homolysis_kj_per_mol": 392.5}
{"bond": "C-H", "radicals_formed": "CC(C)[CH]NC(=O)C(N)C=O + hydrogen atom ([H])", "enthalpy_of_homolysis_kj_per_mol": 391.5}
{"bond": "C-C", "radicals_formed": "methyl radical ([CH3]) + C[CH]CNC(=O)C(N)C=O", "enthalpy_of_homolysis_kj_per_mol": 374.0}
{"bond": "C-C", "radicals_formed": "isopropyl radical (C[CH]C) + [CH2]NC(=O)C(N)C=O", "enthalpy_of_homolysis_kj_per_mol": 343.4}
{"bond": "C-N", "radicals_formed": "CC(C)CNC(=O)[CH]C=O + amino radical ([NH2])", "enthalpy_of_homolysis_kj_per_mol": 332.6}
{"bond": "C-H", "radicals_formed": "CC(C)CNC(=O)[C](N)C=O + hydrogen atom ([H])", "enthalpy_of_homolysis_kj_per_mol": 321.6}
{"bond": "C-C", "radicals_formed": "CC(C)CNC(=O)[CH]N + formyl radical ([CH]=O)", "enthalpy_of_homolysis_kj_per_mol": 308.0}
{"bond": "C-C", "radicals_formed": "CC(C)CN[C]=O + N[CH]C=O", "enthalpy_of_homolysis_kj_per_mol": 278.0}

CC(C)CNC(=O)C(N)CN

{"bond": "N-H", "radicals_formed": "CC(C)C[N]C(=O)C(N)CN + hydrogen atom ([H])", "enthalpy_of_homolysis_kj_per_mol": 464.3}
{"bond": "C-H", "radicals_formed": "[CH2]C(C)CNC(=O)C(N)CN + hydrogen atom ([H])", "enthalpy_of_homolysis_kj_per_mol": 427.9}
{"bond": "N-H", "radicals_formed": "CC(C)CNC(=O)C([NH])CN + hydrogen atom ([H])", "enthalpy_of_homolysis_kj_per_mol": 425.7}
{"bond": "N-H", "radicals_formed": "CC(C)CNC(=O)C(N)C[NH] + hydrogen atom ([H])", "enthalpy_of_homolysis_kj_per_mol": 422.5}
{"bond": "C-N", "radicals_formed": "[CH2]C(C)C + [NH]C(=O)C(N)CN", "enthalpy_of_homolysis_kj_per_mol": 422.0}
{"bond": "C-N", "radicals_formed": "CC(C)C[NH] + NCC(N)[C]=O", "enthalpy_of_homolysis_kj_per_mol": 418.2}
{"bond": "C-H", "radicals_formed": "C[C](C)CNC(=O)C(N)CN + hydrogen atom ([H])", "enthalpy_of_homolysis_kj_per_mol": 407.6}
{"bond": "C-H", "radicals_formed": "CC(C)[CH]NC(=O)C(N)CN + hydrogen atom ([H])", "enthalpy_of_homolysis_kj_per_mol": 395.6}
{"bond": "C-H", "radicals_formed": "CC(C)CNC(=O)C(N)[CH]N + hydrogen atom ([H])", "enthalpy_of_homolysis_kj_per_mol": 388.9}
{"bond": "C-N", "radicals_formed": "[CH2]C(N)C(=O)NCC(C)C + amino radical ([NH2])", "enthalpy_of_homolysis_kj_per_mol": 373.4}
{"bond": "C-C", "radicals_formed": "methyl radical ([CH3]) + C[CH]CNC(=O)C(N)CN", "enthalpy_of_homolysis_kj_per_mol": 373.0}
{"bond": "C-N", "radicals_formed": "CC(C)CNC(=O)[CH]CN + amino radical ([NH2])", "enthalpy_of_homolysis_kj_per_mol": 357.7}
{"bond": "C-H", "radicals_formed": "CC(C)CNC(=O)[C](N)CN + hydrogen atom ([H])", "enthalpy_of_homolysis_kj_per_mol": 352.1}
{"bond": "C-C", "radicals_formed": "CC(C)CN[C]=O + N[CH]CN", "enthalpy_of_homolysis_kj_per_mol": 351.5}
{"bond": "C-C", "radicals_formed": "isopropyl radical (C[CH]C) + [CH2]NC(=O)C(N)CN", "enthalpy_of_homolysis_kj_per_mol": 342.0}
{"bond": "C-C", "radicals_formed": "CC(C)CNC(=O)[CH]N + [CH2]N", "enthalpy_of_homolysis_kj_per_mol": 310.7}

CC(C)CNC(=O)C(N)Cc1ccccc1

{"bond": "C-H", "radicals_formed": "CC(C)CNC(=O)C(N)Cc1[c]cccc1 + hydrogen atom ([H])", "enthalpy_of_homolysis_kj_per_mol": 475.2}
{"bond": "C-H", "radicals_formed": "CC(C)CNC(=O)C(N)Cc1cc[c]cc1 + hydrogen atom ([H])", "enthalpy_of_homolysis_kj_per_mol": 472.1}
{"bond": "C-H", "radicals_formed": "CC(C)CNC(=O)C(N)Cc1c[c]ccc1 + hydrogen atom ([H])", "enthalpy_of_homolysis_kj_per_mol": 470.5}
{"bond": "N-H", "radicals_formed": "CC(C)C[N]C(=O)C(N)Cc1ccccc1 + hydrogen atom ([H])", "enthalpy_of_homolysis_kj_per_mol": 464.8}
{"bond": "C-C", "radicals_formed": "[CH2]C(N)C(=O)NCC(C)C + phenyl radical ([c]1ccccc1)", "enthalpy_of_homolysis_kj_per_mol": 442.9}
{"bond": "C-H", "radicals_formed": "[CH2]C(C)CNC(=O)C(N)Cc1ccccc1 + hydrogen atom ([H])", "enthalpy_of_homolysis_kj_per_mol": 428.4}
{"bond": "C-N", "radicals_formed": "[CH2]C(C)C + [NH]C(=O)C(N)Cc1ccccc1", "enthalpy_of_homolysis_kj_per_mol": 423.2}
{"bond": "N-H", "radicals_formed": "CC(C)CNC(=O)C([NH])Cc1ccccc1 + hydrogen atom ([H])", "enthalpy_of_homolysis_kj_per_mol": 421.5}
{"bond": "C-N", "radicals_formed": "CC(C)C[NH] + NC([C]=O)Cc1ccccc1", "enthalpy_of_homolysis_kj_per_mol": 418.9}
{"bond": "C-H", "radicals_formed": "C[C](C)CNC(=O)C(N)Cc1ccccc1 + hydrogen atom ([H])", "enthalpy_of_homolysis_kj_per_mol": 409.4}
{"bond": "C-H", "radicals_formed": "CC(C)[CH]NC(=O)C(N)Cc1ccccc1 + hydrogen atom ([H])", "enthalpy_of_homolysis_kj_per_mol": 399.0}
{"bond": "C-H", "radicals_formed": "CC(C)CNC(=O)C(N)[CH]c1ccccc1 + hydrogen atom ([H])", "enthalpy_of_homolysis_kj_per_mol": 387.4}
{"bond": "C-C", "radicals_formed": "methyl radical ([CH3]) + C[CH]CNC(=O)C(N)Cc1ccccc1", "enthalpy_of_homolysis_kj_per_mol": 377.6}
{"bond": "C-H", "radicals_formed": "CC(C)CNC(=O)[C](N)Cc1ccccc1 + hydrogen atom ([H])", "enthalpy_of_homolysis_kj_per_mol": 367.1}
{"bond": "C-N", "radicals_formed": "CC(C)CNC(=O)[CH]Cc1ccccc1 + amino radical ([NH2])", "enthalpy_of_homolysis_kj_per_mol": 357.6}
{"bond": "C-C", "radicals_formed": "CC(C)CN[C]=O + N[CH]Cc1ccccc1", "enthalpy_of_homolysis_kj_per_mol": 355.0}
{"bond": "C-C", "radicals_formed": "isopropyl radical (C[CH]C) + [CH2]NC(=O)C(N)Cc1ccccc1", "enthalpy_of_homolysis_kj_per_mol": 345.6}
{"bond": "C-C", "radicals_formed": "CC(C)CNC(=O)[CH]N + benzyl radical ([CH2]c1ccccc1)", "enthalpy_of_homolysis_kj_per_mol": 288.4}

CC(C)CNC(=O)C(N)O

{"bond": "N-H", "radicals_formed": "CC(C)C[N]C(=O)C(N)O + hydrogen atom ([H])", "enthalpy_of_homolysis_kj_per_mol": 463.5}
{"bond": "O-H", "radicals_formed": "CC(C)CNC(=O)C(N)[O] + hydrogen atom ([H])", "enthalpy_of_homolysis_kj_per_mol": 453.0}
{"bond": "C-N", "radicals_formed": "CC(C)C[NH] + NC(O)[C]=O", "enthalpy_of_homolysis_kj_per_mol": 434.3}
{"bond": "N-H", "radicals_formed": "CC(C)CNC(=O)C([NH])O + hydrogen atom ([H])", "enthalpy_of_homolysis_kj_per_mol": 428.0}
{"bond": "C-H", "radicals_formed": "[CH2]C(C)CNC(=O)C(N)O + hydrogen atom ([H])", "enthalpy_of_homolysis_kj_per_mol": 426.3}
{"bond": "C-N", "radicals_formed": "[CH2]C(C)C + [NH]C(=O)C(N)O", "enthalpy_of_homolysis_kj_per_mol": 423.4}
{"bond": "C-H", "radicals_formed": "C[C](C)CNC(=O)C(N)O + hydrogen atom ([H])", "enthalpy_of_homolysis_kj_per_mol": 409.7}
{"bond": "C-H", "radicals_formed": "CC(C)[CH]NC(=O)C(N)O + hydrogen atom ([H])", "enthalpy_of_homolysis_kj_per_mol": 392.9}
{"bond": "C-O", "radicals_formed": "CC(C)CNC(=O)[CH]N + hydroxyl radical ([OH])", "enthalpy_of_homolysis_kj_per_mol": 380.2}
{"bond": "C-C", "radicals_formed": "methyl radical ([CH3]) + C[CH]CNC(=O)C(N)O", "enthalpy_of_homolysis_kj_per_mol": 374.0}
{"bond": "C-C", "radicals_formed": "CC(C)CN[C]=O + N[CH]O", "enthalpy_of_homolysis_kj_per_mol": 367.9}
{"bond": "C-H", "radicals_formed": "CC(C)CNC(=O)[C](N)O + hydrogen atom ([H])", "enthalpy_of_homolysis_kj_per_mol": 358.4}
{"bond": "C-C", "radicals_formed": "isopropyl radical (C[CH]C) + [CH2]NC(=O)C(N)O", "enthalpy_of_homolysis_kj_per_mol": 344.5}
{"bond": "C-N", "radicals_formed": "CC(C)CNC(=O)[CH]O + amino radical ([NH2])", "enthalpy_of_homolysis_kj_per_mol": 336.3}

CC(C)CNC(=O)C(N)S(C)(=O)=O

{"bond": "N-H", "radicals_formed": "CC(C)C[N]C(=O)C(N)S(C)(=O)=O + hydrogen atom ([H])", "enthalpy_of_homolysis_kj_per_mol": 463.7}
{"bond": "C-H", "radicals_formed": "[CH2]S(=O)(=O)C(N)C(=O)NCC(C)C + hydrogen atom ([H])", "enthalpy_of_homolysis_kj_per_mol": 435.2}
{"bond": "C-N", "radicals_formed": "CC(C)C[NH] + CS(=O)(=O)C(N)[C]=O", "enthalpy_of_homolysis_kj_per_mol": 433.5}
{"bond": "N-H", "radicals_formed": "CC(C)CNC(=O)C([NH])S(C)(=O)=O + hydrogen atom ([H])", "enthalpy_of_homolysis_kj_per_mol": 427.7}
{"bond": "C-H", "radicals_formed": "[CH2]C(C)CNC(=O)C(N)S(C)(=O)=O + hydrogen atom ([H])", "enthalpy_of_homolysis_kj_per_mol": 426.8}
{"bond": "C-N", "radicals_formed": "[CH2]C(C)C + CS(=O)(=O)C(N)C([NH])=O", "enthalpy_of_homolysis_kj_per_mol": 422.1}
{"bond": "C-H", "radicals_formed": "C[C](C)CNC(=O)C(N)S(C)(=O)=O + hydrogen atom ([H])", "enthalpy_of_homolysis_kj_per_mol": 408.1}
{"bond": "C-H", "radicals_formed": "CC(C)[CH]NC(=O)C(N)S(C)(=O)=O + hydrogen atom ([H])", "enthalpy_of_homolysis_kj_per_mol": 393.9}
{"bond": "C-C", "radicals_formed": "methyl radical ([CH3]) + C[CH]CNC(=O)C(N)S(C)(=O)=O", "enthalpy_of_homolysis_kj_per_mol": 373.6}
{"bond": "C-N", "radicals_formed": "CC(C)CNC(=O)[CH]S(C)(=O)=O + amino radical ([NH2])", "enthalpy_of_homolysis_kj_per_mol": 369.7}
{"bond": "C-C", "radicals_formed": "isopropyl radical (C[CH]C) + [CH2]NC(=O)C(N)S(C)(=O)=O", "enthalpy_of_homolysis_kj_per_mol": 346.8}
{"bond": "C-H", "radicals_formed": "CC(C)CNC(=O)[C](N)S(C)(=O)=O + hydrogen atom ([H])", "enthalpy_of_homolysis_kj_per_mol": 340.1}
{"bond": "C-C", "radicals_formed": "CC(C)CN[C]=O + CS(=O)(=O)[CH]N", "enthalpy_of_homolysis_kj_per_mol": 335.6}
{"bond": "C-S", "radicals_formed": "CC(C)CNC(=O)C(N)[S](=O)=O + methyl radical ([CH3])", "enthalpy_of_homolysis_kj_per_mol": 298.9}
{"bond": "C-S", "radicals_formed": "CC(C)CNC(=O)[CH]N + C[S](=O)=O", "enthalpy_of_homolysis_kj_per_mol": 257.3}